# Calculated deprotonation enthalpies of COCC(N)C(=O)NCN(C)C (isolated molecules, 298.15 K, machine-learned potential, ±0.5 kcal/mol)

ion formed: atom, deprotonation enthalpy (kcal/mol)
COCC(N)C(=O)[N-]CN(C)C: N, 355.6
COC[C-](N)C(=O)NCN(C)C: C, 368.1